Isomers, computed (isolated molecules, 298.15 K):

C6H9NOSi (±0.8 kJ/mol):

isomer,enthalpy above the lowest of these (kJ/mol)
C#CC[C@@H]1C(=O)N[C@H]1[SiH3],0
C#CC[C@@H]1C(=O)N[C@@H]1[SiH3],3

C6H9NO5 (±2 kJ/mol):

isomer,enthalpy above the lowest of these (kJ/mol)
COC(=O)CC(=O)OCC(N)=O,0
CC(=O)COC(=O)OCC(N)=O,24
COC(=O)COC(=O)[C@@H](N)C=O,108
CO/C=N/OC(=O)CC(=O)OC,259
COC(=O)[C@@H]1C[C@H]([N+](=O)[O-])CO1,375

C10H13N3O2 (±1 kJ/mol):

isomer,enthalpy above the lowest of these (kJ/mol)
OCCc1nc2c([nH]1)C[C@@H]2/C=N/[C@H]1CO1,0
OCCc1nc2c([nH]1)C[C@@H]2/C=N/[C@@H]1CO1,1
OCCc1nc2c([nH]1)C[C@@H]2/C=N\[C@@H]1CO1,16
OCCc1nc2c([nH]1)C[C@@H]2/C=N\[C@H]1CO1,16